Conformers, calculated (isolated molecules, atoms numbered as in the SMILES, hydrogens last, machine-learned potential, ±0.4 kJ/mol)

**CN[C@H]([C@@H](N)c1cc(N)[nH]n1)[C@]12CSC[C@H]1CCN(C(F)F)C2**

{"conformer": "1", "shape": "C1-N2-C3-C4 -113°; N2-C3-C4-N5 65°; C3-C4-N5-H30 -59°; C3-C4-C6-C7 -75°; C7-C8-N9-H33 4°; C3 on C12 equatorial; C13 on C12 axial; C15 on C16 equatorial; C20 on N19 equatorial", "energy_above_the_lowest_kj_per_mol": 0.00}
{"conformer": "2", "shape": "C1-N2-C3-C4 -96°; N2-C3-C4-N5 15°; C3-C4-N5-H30 74°; C3-C4-C6-C7 -49°; C7-C8-N9-H33 117°", "energy_above_the_lowest_kj_per_mol": 5.36}
{"conformer": "3", "shape": "C1-N2-C3-C4 -101°; N2-C3-C4-N5 25°; C3-C4-N5-H30 -173°; C3-C4-C6-C7 138°; C7-C8-N9-H33 -123°; C3 on C12 equatorial; C13 on C12 axial; C15 on C16 equatorial; C20 on N19 equatorial", "energy_above_the_lowest_kj_per_mol": 8.26}
{"conformer": "4", "shape": "C1-N2-C3-C4 -73°; N2-C3-C4-N5 159°; C3-C4-N5-H30 -54°; C3-C4-C6-C7 -106°; C7-C8-N9-H33 5°; C3 on C12 equatorial; C13 on C12 axial; C15 on C16 equatorial; C20 on N19 equatorial", "energy_above_the_lowest_kj_per_mol": 12.18}
{"conformer": "5", "shape": "C1-N2-C3-C4 46°; N2-C3-C4-N5 54°; C3-C4-N5-H30 -167°; C3-C4-C6-C7 106°; C7-C8-N9-H33 129°; C3 on C12 equatorial; C13 on C12 axial; C15 on C16 equatorial; C20 on N19 equatorial", "energy_above_the_lowest_kj_per_mol": 17.03}

**CSc1ccc(C=O)s1**

{"conformer": "1", "shape": "C1-S2-C3-C4 -179°; C5-C6-C7-O8 180°", "energy_above_the_lowest_kj_per_mol": 0.00}
{"conformer": "2", "shape": "C1-S2-C3-C4 -102°; C5-C6-C7-O8 0°", "energy_above_the_lowest_kj_per_mol": 7.25}

**NC(=O)C/C=C/[C@H]1CO1**

{"conformer": "1", "shape": "H10-N1-C2-O3 -179°; N1-C2-C4-C5 -30°; C2-C4-C5-C6 111°; C5-C6-C7-C8 153°", "energy_above_the_lowest_kj_per_mol": 0.00}
{"conformer": "2", "shape": "H10-N1-C2-O3 0°; N1-C2-C4-C5 30°; C2-C4-C5-C6 -112°; C5-C6-C7-C8 -70°", "energy_above_the_lowest_kj_per_mol": 2.82}
{"conformer": "3", "shape": "H10-N1-C2-O3 -7°; N1-C2-C4-C5 -86°; C2-C4-C5-C6 -110°; C5-C6-C7-C8 -71°", "energy_above_the_lowest_kj_per_mol": 6.63}
{"conformer": "4", "shape": "H10-N1-C2-O3 180°; N1-C2-C4-C5 -89°; C2-C4-C5-C6 -111°; C5-C6-C7-C8 -70°", "energy_above_the_lowest_kj_per_mol": 6.67}
{"conformer": "5", "shape": "H10-N1-C2-O3 170°; N1-C2-C4-C5 91°; C2-C4-C5-C6 8°; C5-C6-C7-C8 -69°", "energy_above_the_lowest_kj_per_mol": 6.87}

**NC(=O)C/C=C\[C@H]1CO1**

{"conformer": "1", "shape": "H10-N1-C2-O3 -170°; N1-C2-C4-C5 -88°; C2-C4-C5-C6 108°; C5-C6-C7-C8 -110°; hydrogen bond N1-H···O9 2.07 Å", "energy_above_the_lowest_kj_per_mol": 0.00}
{"conformer": "2", "shape": "H10-N1-C2-O3 170°; N1-C2-C4-C5 92°; C2-C4-C5-C6 -99°; C5-C6-C7-C8 -52°; hydrogen bond N1-H···O9 2.09 Å", "energy_above_the_lowest_kj_per_mol": 2.85}
{"conformer": "3", "shape": "H10-N1-C2-O3 171°; N1-C2-C4-C5 26°; C2-C4-C5-C6 -95°; C5-C6-C7-C8 148°", "energy_above_the_lowest_kj_per_mol": 6.91}
{"conformer": "4", "shape": "H10-N1-C2-O3 -170°; N1-C2-C4-C5 -121°; C2-C4-C5-C6 133°; C5-C6-C7-C8 154°", "energy_above_the_lowest_kj_per_mol": 10.32}

**C=C[C@H]1C=C(CO)C1**

{"conformer": "1", "shape": "C1-C2-C3-C4 130°; C4-C5-C6-O7 122°; C5-C6-O7-H16 -56°", "energy_above_the_lowest_kj_per_mol": 0.00}
{"conformer": "2", "shape": "C1-C2-C3-C4 131°; C4-C5-C6-O7 -121°; C5-C6-O7-H16 58°", "energy_above_the_lowest_kj_per_mol": 0.16}
{"conformer": "3", "shape": "C1-C2-C3-C4 5°; C4-C5-C6-O7 3°; C5-C6-O7-H16 56°", "energy_above_the_lowest_kj_per_mol": 0.53}
{"conformer": "4", "shape": "C1-C2-C3-C4 131°; C4-C5-C6-O7 129°; C5-C6-O7-H16 172°", "energy_above_the_lowest_kj_per_mol": 3.58}
{"conformer": "5", "shape": "C1-C2-C3-C4 130°; C4-C5-C6-O7 -130°; C5-C6-O7-H16 -171°", "energy_above_the_lowest_kj_per_mol": 3.96}

**O=C(O)[C@H](N[C@H]1CO1)B(O)O**

{"conformer": "1", "shape": "O1-C2-O3-H12 2°; O1-C2-C4-N5 -170°; C2-C4-N5-C6 87°; C4-N5-C6-C7 -144°; C2-C4-B9-O10 145°; hydrogen bond O10-H···N5 2.21 Å; hydrogen bond O11-H···O1 2.13 Å", "energy_above_the_lowest_kj_per_mol": 0.00}
{"conformer": "2", "shape": "O1-C2-O3-H12 2°; O1-C2-C4-N5 -137°; C2-C4-N5-C6 74°; C4-N5-C6-C7 -143°; C2-C4-B9-O10 146°; hydrogen bond O10-H···N5 2.20 Å", "energy_above_the_lowest_kj_per_mol": 4.39}
{"conformer": "3", "shape": "O1-C2-O3-H12 0°; O1-C2-C4-N5 -168°; C2-C4-N5-C6 156°; C4-N5-C6-C7 -144°; C2-C4-B9-O10 103°; hydrogen bond O10-H···N5 2.18 Å", "energy_above_the_lowest_kj_per_mol": 12.16}